Bonds broken and formed, calculated (gas phase, 298.15 K, bond dissociation enthalpies in kcal/mol, machine-learned potential, ±0.5 kcal/mol):

CCC=CSC + ClCl → CCCl + CSC=CCl
Broken: C-C in CCC=CSC 100.7, Cl-Cl in ClCl 57.8
Formed: C-Cl in CCCl 84.7, C-Cl in CSC=CCl 95.5
ΔH = 158.5 - 180.2 = -21.7 kcal/mol